A relaxed molecule: computed positions (Å); atoms in the order of the SMILES, hydrogens last

## CN(C)/C=C/C=C\C=C\c1ccc(N)cc1

C1: at (-2.213, 3.562, -1.203)
N2: at (-1.304, 3.943, -2.258)
C3: at (-1.941, 4.549, -3.411)
C4: at (-0.259, 3.087, -2.528)
C5: at (0.111, 1.998, -1.817)
C6: at (1.294, 1.249, -2.168)
C7: at (1.763, 0.138, -1.554)
C8: at (1.164, -0.518, -0.417)
C9: at (1.691, -1.622, 0.152)
C10: at (1.161, -2.365, 1.289)
C11: at (-0.054, -2.059, 1.917)
C12: at (-0.515, -2.795, 2.995)
C13: at (0.224, -3.873, 3.494)
N14: at (-0.273, -4.650, 4.542)
C15: at (1.431, -4.192, 2.876)
C16: at (1.885, -3.449, 1.795)
H17: at (-2.931, 4.365, -1.049)
H18: at (-2.760, 2.640, -1.439)
H19: at (-1.662, 3.409, -0.277)
H20: at (-2.506, 5.424, -3.097)
H21: at (-2.623, 3.856, -3.918)
H22: at (-1.179, 4.864, -4.119)
H23: at (0.328, 3.376, -3.393)
H24: at (-0.477, 1.681, -0.968)
H25: at (1.855, 1.623, -3.019)
H26: at (2.668, -0.314, -1.943)
H27: at (0.250, -0.098, -0.013)
H28: at (2.612, -2.014, -0.269)
H29: at (-0.654, -1.235, 1.557)
H30: at (-1.461, -2.541, 3.457)
H31: at (0.435, -5.139, 5.064)
H32: at (-0.903, -4.160, 5.156)
H33: at (2.014, -5.030, 3.238)
H34: at (2.827, -3.713, 1.331)

Bonds of each atom but hydrogen, with their lengths:
C1: N2 1.444, H17 1.088, H18 1.098, H19 1.088
N2: C1 1.444, C3 1.450, C4 1.378
C3: N2 1.450, H20 1.088, H21 1.097, H22 1.087
C4: N2 1.378, C5 1.352, H23 1.085
C5: C4 1.352, C6 1.443, H24 1.080
C6: C5 1.443, C7 1.353, H25 1.086
C7: C6 1.353, C8 1.443, H26 1.084
C8: C7 1.443, C9 1.349, H27 1.084
C9: C8 1.349, C10 1.458, H28 1.086
C10: C9 1.458, C11 1.402, C16 1.398
C11: C10 1.402, C12 1.384, H29 1.081
C12: C11 1.384, C13 1.399, H30 1.083
C13: C12 1.399, N14 1.396, C15 1.393
N14: C13 1.396, H31 1.006, H32 1.007
C15: C13 1.393, C16 1.388, H33 1.083
C16: C10 1.398, C15 1.388, H34 1.083

Angles: C1–N2–C3 115°, C1–N2–C4 117°, C3–N2–C4 116°, N2–C4–C5 127°, C4–C5–C6 121°, C5–C6–C7 127°, C6–C7–C8 126°, C7–C8–C9 123°, C8–C9–C10 127°, C9–C10–C11 124°, C9–C10–C16 119°, C11–C10–C16 117°, C10–C11–C12 121°, C11–C12–C13 121°, C12–C13–N14 121°, C12–C13–C15 118°, N14–C13–C15 121°, C13–C15–C16 120°, C10–C16–C15 122°

C4=C5 E: N2 and C6 on opposite sides
C6=C7 Z: C5 and C8 on the same side
C8=C9 E: C7 and C10 on opposite sides